## Enthalpies of homolysis, computed (isolated molecules, 298.15 K, ±0.02 eV)

### C=CCSCC(C)C

bond,radicals formed,enthalpy of homolysis (eV)
C-H,[CH]=CCSCC(C)C + [H] (hydrogen atom),4.847
C-H,C=[C]CSCC(C)C + [H] (hydrogen atom),4.733
C-H,[CH2]C(C)CSCC=C + [H] (hydrogen atom),4.440
C-H,C=CCSC[C](C)C + [H] (hydrogen atom),4.146
C-H,C=CCS[CH]C(C)C + [H] (hydrogen atom),4.072
C-C,[CH]=C (vinyl radical) + [CH2]SCC(C)C,4.068
C-C,C=CCSC[CH]C + [CH3] (methyl radical),3.778
C-H,C=C[CH]SCC(C)C + [H] (hydrogen atom),3.566
C-C,[CH2]SCC=C + C[CH]C (isopropyl radical),3.522
C-S,C=CC[S] + [CH2]C(C)C,3.276
C-S,[CH2]C=C (allyl radical) + CC(C)C[S],2.599

### CC(=O)C1CCC(S)C1

bond,radicals formed,enthalpy of homolysis (eV)
C-H,CC(=O)C1[CH]CC(S)C1 + [H] (hydrogen atom),4.214
C-H,CC(=O)C1C[CH]C(S)C1 + [H] (hydrogen atom),4.174
C-H,[CH2]C(=O)C1CCC(S)C1 + [H] (hydrogen atom),4.172
C-H,CC(=O)C1[CH]C(S)CC1 + [H] (hydrogen atom),4.146
C-H,CC(=O)C1CC[C](S)C1 + [H] (hydrogen atom),3.989
S-H,CC(=O)C1CCC([S])C1 + [H] (hydrogen atom),3.790
C-H,CC(=O)[C]1CCC(S)C1 + [H] (hydrogen atom),3.777
C-C,[CH3] (methyl radical) + O=[C]C1CCC(S)C1,3.684
C-C,C[C]=O (acetyl radical) + SC1C[CH]CC1,3.494
C-S,CC(=O)C1C[CH]CC1 + [SH] (sulfanyl radical),3.146

### CSCC(O)C(O)O

bond,radicals formed,enthalpy of homolysis (eV)
O-H,CSCC([O])C(O)O + [H] (hydrogen atom),4.685
O-H,CSCC(O)C([O])O + [H] (hydrogen atom),4.616
C-O,CSCC(O)[CH]O + [OH] (hydroxyl radical),4.278
C-O,CSC[CH]C(O)O + [OH] (hydroxyl radical),4.177
C-H,CSCC(O)[C](O)O + [H] (hydrogen atom),4.080
C-H,[CH2]SCC(O)C(O)O + [H] (hydrogen atom),4.058
C-H,CSC[C](O)C(O)O + [H] (hydrogen atom),4.037
C-H,CS[CH]C(O)C(O)O + [H] (hydrogen atom),4.025
C-C,CSC[CH]O + O[CH]O,3.779
C-C,[CH2]SC + O[CH]C(O)O,3.462
C-S,C[S] + [CH2]C(O)C(O)O,3.200
C-S,[CH3] (methyl radical) + OC(O)C(O)C[S],3.178

### ON=Cc1cocn1

bond,radicals formed,enthalpy of homolysis (eV)
C-H,ON=Cc1[c]ocn1 + [H] (hydrogen atom),5.306
C-C,[CH]=NO + [c]1cocn1,5.207
C-H,ON=Cc1co[c]n1 + [H] (hydrogen atom),5.177
C-H,ON=[C]c1cocn1 + [H] (hydrogen atom),4.665
O-H,[O]N=Cc1cocn1 + [H] (hydrogen atom),3.642
N-O,[OH] (hydroxyl radical) + [N]=Cc1cocn1,2.819